Geometry and vibrations of O=C(O)[C@H]1N[C@@H]1Cc1ccccc1, C10H11NO2 (calculated, gas phase, Å, at the energy minimum)

24
O=C(O)[C@H]1N[C@@H]1Cc1ccccc1
O 1.241 -3.846 -0.170
C 1.812 -3.118 -0.943
O 3.017 -3.399 -1.467
C 1.282 -1.820 -1.420
N -0.164 -1.613 -1.282
C 0.732 -0.913 -0.373
C 0.814 0.583 -0.534
C -0.293 1.273 0.219
C -1.603 1.224 -0.260
C -2.636 1.828 0.447
C -2.373 2.487 1.645
C -1.072 2.538 2.130
C -0.040 1.932 1.420
H 3.283 -4.250 -1.096
H 1.745 -1.403 -2.302
H -0.542 -2.431 -0.811
H 0.782 -1.291 0.642
H 1.783 0.933 -0.176
H 0.746 0.813 -1.598
H -1.807 0.703 -1.186
H -3.646 1.785 0.064
H -3.176 2.958 2.193
H -0.859 3.049 3.059
H 0.973 1.976 1.800

Vibrational wavenumbers, cm⁻¹: 29, 44, 58, 90, 154, 193, 266, 294, 330, 410, 437, 462, 507, 584, 617, 628, 654, 711, 753, 784, 815, 826, 861, 883, 925, 946, 971, 989, 1006, 1018, 1029, 1051, 1057, 1095, 1119, 1161, 1172, 1188, 1199, 1204, 1232, 1277, 1293, 1308, 1330, 1341, 1366, 1421, 1479, 1487, 1489, 1533, 1633, 1654, 1804, 3046, 3096, 3148, 3169, 3179, 3188, 3196, 3198, 3207, 3490, 3770
Zero-point energy: 513.5 kJ/mol
Entropy at 298.15 K (vibrations below 60 cm^-1 counted as 60): 447.3 J/(mol K)
Rotational constants (GHz): 2.413, 0.330, 0.320